Computed enthalpies of homolysis of CS(=O)(=O)c1cc[nH]n1 (isolated molecules, 298.15 K, machine-learned potential, ±0.02 eV):

bond,radicals formed,enthalpy of homolysis (eV)
C-S,[CH3] (methyl radical) + O=[S](=O)c1cc[nH]n1,3.176
C-S,C[S](=O)=O + [c]1cc[nH]n1,3.683
C-H,[CH2]S(=O)(=O)c1cc[nH]n1 + [H] (hydrogen atom),4.548
N-H,CS(=O)(=O)C1=N[N]C=C1 + [H] (hydrogen atom),4.816
C-H,CS(=O)(=O)c1c[c][nH]n1 + [H] (hydrogen atom),5.217
C-H,CS(=O)(=O)c1[c]c[nH]n1 + [H] (hydrogen atom),5.337